Proton affinities (computed, gas phase, 298.15 K, from a machine-learned potential, ±0.6 kcal/mol):

CSc1cc(C#N)cc(N(C)C)c1:

ion formed,atom,proton affinity (kcal/mol)
CSc1cc(C#N)cc([NH+](C)C)c1,N,217.3
CSc1cc(C#[NH+])cc(N(C)C)c1,N,201.4
C[SH+]c1cc(C#N)cc(N(C)C)c1,S,198.7

CSc1cc(C(=O)O)cc(C(C)(C)C)c1:

ion formed,atom,proton affinity (kcal/mol)
CSc1cc(C(O)=[OH+])cc(C(C)(C)C)c1,O,201.6
C[SH+]c1cc(C(=O)O)cc(C(C)(C)C)c1,S,201.0

CSc1cc(C(C)=O)cc(C(C)=O)c1:

ion formed,atom,proton affinity (kcal/mol)
CSc1cc(C(C)=O)cc(C(C)=[OH+])c1,O,203.7
C[SH+]c1cc(C(C)=O)cc(C(C)=O)c1,S,197.0

CSc1cc(C(C)C)cc(C(C)C)c1:

ion formed,atom,proton affinity (kcal/mol)
C[SH+]c1cc(C(C)C)cc(C(C)C)c1,S,205.9

CSc1cc(C2CC2)cc(C(F)(F)F)c1:

ion formed,atom,proton affinity (kcal/mol)
C[SH+]c1cc(C2CC2)cc(C(F)(F)F)c1,S,197.5

CSc1cc(C=O)cc(C(F)(F)F)c1:

ion formed,atom,proton affinity (kcal/mol)
CSc1cc(C=[OH+])cc(C(F)(F)F)c1,O,194.6
C[SH+]c1cc(C=O)cc(C(F)(F)F)c1,S,190.4

CSc1cc(CO)cc(Cc2ccccc2)c1:

ion formed,atom,proton affinity (kcal/mol)
C[SH+]c1cc(CO)cc(Cc2ccccc2)c1,S,206.0
CSc1cc(C[OH2+])cc(Cc2ccccc2)c1,O,195.3

CSc1cc(CO)cc(S(C)(=O)=O)c1:

ion formed,atom,proton affinity (kcal/mol)
CSc1cc(CO)cc(S(C)(=O)=[OH+])c1,O,201.9
C[SH+]c1cc(CO)cc(S(C)(=O)=O)c1,S,198.0
CSc1cc(C[OH2+])cc(S(C)(=O)=O)c1,O,187.4